**Reaction enthalpies from bond strengths (computed, gas phase, 298.15 K, bond dissociation enthalpies in kJ/mol, from a machine-learned potential, ±1.9 kJ/mol)**

C=CC(=O)CO + BrBr → OCBr + C=CC(=O)Br: ΔH -38.0 kJ/mol
  broken: C-C in C=CC(=O)CO 344.2, Br-Br in BrBr 192.5
  formed: C-Br in OCBr 287.5, C-Br in C=CC(=O)Br 287.2